## Enthalpies of homolysis of O=C1OCC1c1ccccc1, computed (gas phase, 298.15 K, ±0.5 kcal/mol)

{"bond": "C-H", "radicals_formed": "O=C1OC[C]1c1ccccc1 + hydrogen atom ([H])", "enthalpy_of_homolysis_kcal_per_mol": 85.3}
{"bond": "C-H", "radicals_formed": "O=C1O[CH]C1c1ccccc1 + hydrogen atom ([H])", "enthalpy_of_homolysis_kcal_per_mol": 101.6}
{"bond": "C-C", "radicals_formed": "O=C1[CH]CO1 + phenyl radical ([c]1ccccc1)", "enthalpy_of_homolysis_kcal_per_mol": 102.2}
{"bond": "C-H", "radicals_formed": "O=C1OCC1c1[c]cccc1 + hydrogen atom ([H])", "enthalpy_of_homolysis_kcal_per_mol": 112.6}
{"bond": "C-H", "radicals_formed": "O=C1OCC1c1c[c]ccc1 + hydrogen atom ([H])", "enthalpy_of_homolysis_kcal_per_mol": 112.9}
{"bond": "C-H", "radicals_formed": "O=C1OCC1c1cc[c]cc1 + hydrogen atom ([H])", "enthalpy_of_homolysis_kcal_per_mol": 113.1}